Reaction energies (calculated, gas phase, 298.15 K, from a machine-learned potential, ±0.6 kcal/mol)

reaction	reaction enthalpy (kcal/mol)
CC(=O)CNC(=O)CS + methanol (CO) -> COC(C)(O)CNC(=O)CS	-10.7
CC(=O)CNC(=O)CS + water (O) -> CC(=O)CN + O=C(O)CS	8.9
CC(=O)CNC(=O)CS + methane (C) -> ethane (CC) + O=CCNC(=O)CS	10.6
CC(=O)CNC(=O)CS + water (O) -> CC(O)(O)CNC(=O)CS	-7.6
CC(=O)CNC(=O)CS + methylamine (CN) -> CN=C(C)CNC(=O)CS + water (O)	-1.6
CC(=O)CNC(=O)CS + hydrogen cyanide (C#N) -> CC(O)(C#N)CNC(=O)CS	-13.8
CC(=O)CNC(=O)CS + chlorine (ClCl) -> O=C(CCl)CNC(=O)CS + hydrogen chloride (Cl)	-24.1
CC(=O)CNC(=O)CS + hydroxylamine (NO) -> CC(CNC(=O)CS)=NO + water (O)	-8.7